## Calculated bonds broken and formed (gas phase, 298.15 K, bond dissociation enthalpies in kcal/mol, ±0.5 kcal/mol)

CN(C)C(C)(C)CO + hydrogen peroxide, OO -> OCO + CN(C)C(C)(C)O; broken C-C in CN(C)C(C)(C)CO 80.1, O-O in hydrogen peroxide, OO 50.1; formed C-O in OCO 98.7, C-O in CN(C)C(C)(C)O 94.1; ΔH 130.2 - 192.8 = -62.6 kcal/mol